# Conformers (calculated, isolated molecules, atoms numbered as in the SMILES, hydrogens last, ±0.1 kcal/mol)

## C=C[C@@H](N/C=C\C#N)NC(C)=O

conformer	shape	ΔE (kcal/mol)
1	C1-C2-C3-N4 8°; C2-C3-N4-C5 -161°; C3-N4-C5-C6 -160°; C2-C3-N9-C10 150°; C3-N9-C10-C11 178°	0.00
2	C1-C2-C3-N4 19°; C2-C3-N4-C5 70°; C3-N4-C5-C6 -8°; C2-C3-N9-C10 165°; C3-N9-C10-C11 176°; hydrogen bond N9-H···N8 2.28 Å	0.39
3	C1-C2-C3-N4 -150°; C2-C3-N4-C5 66°; C3-N4-C5-C6 0°; C2-C3-N9-C10 163°; C3-N9-C10-C11 174°; hydrogen bond N9-H···N8 2.27 Å	1.78
4	C1-C2-C3-N4 15°; C2-C3-N4-C5 66°; C3-N4-C5-C6 158°; C2-C3-N9-C10 164°; C3-N9-C10-C11 177°	2.13
5	C1-C2-C3-N4 129°; C2-C3-N4-C5 -170°; C3-N4-C5-C6 163°; C2-C3-N9-C10 95°; C3-N9-C10-C11 -174°	2.69

## COC(=O)N(C)c1cnn[nH]1

conformer	shape	ΔE (kcal/mol)
1	C1-O2-C3-O4 0°; O2-C3-N5-C6 0°; C3-N5-C7-C8 179°; hydrogen bond N11-H···O4 2.05 Å	0.00
2	C1-O2-C3-O4 0°; O2-C3-N5-C6 -180°; C3-N5-C7-C8 180°	2.19
3	C1-O2-C3-O4 0°; O2-C3-N5-C6 -180°; C3-N5-C7-C8 0°	5.09
4	C1-O2-C3-O4 0°; O2-C3-N5-C6 0°; C3-N5-C7-C8 -1°	5.37

## C=C[C@@H](CC(C)=O)OC=N

conformer	shape	ΔE (kcal/mol)
1	C1-C2-C3-C4 7°; C2-C3-C4-C5 -73°; C3-C4-C5-C6 -48°; C2-C3-O8-C9 154°; C3-O8-C9-N10 1°	0.00
2	C1-C2-C3-C4 127°; C2-C3-C4-C5 -173°; C3-C4-C5-C6 -162°; C2-C3-O8-C9 87°; C3-O8-C9-N10 -1°	0.04
3	C1-C2-C3-C4 14°; C2-C3-C4-C5 55°; C3-C4-C5-C6 56°; C2-C3-O8-C9 155°; C3-O8-C9-N10 1°	0.90
4	C1-C2-C3-C4 7°; C2-C3-C4-C5 -179°; C3-C4-C5-C6 81°; C2-C3-O8-C9 141°; C3-O8-C9-N10 -2°	1.01
5	C1-C2-C3-C4 -112°; C2-C3-C4-C5 -68°; C3-C4-C5-C6 173°; C2-C3-O8-C9 79°; C3-O8-C9-N10 -5°	1.99

## C=C[C@@H](CC(=O)O)C[C@@H](C=C)OC

conformer	shape	ΔE (kcal/mol)
1	C1-C2-C3-C4 108°; C2-C3-C4-C5 -68°; C3-C4-C5-O6 -36°; C4-C5-O7-H20 178°; C2-C3-C8-C9 62°	0.00
2	C1-C2-C3-C4 115°; C2-C3-C4-C5 -178°; C3-C4-C5-O6 -119°; C4-C5-O7-H20 -180°; C2-C3-C8-C9 64°	0.54
3	C1-C2-C3-C4 115°; C2-C3-C4-C5 69°; C3-C4-C5-O6 -9°; C4-C5-O7-H20 178°; C2-C3-C8-C9 -177°	0.78
4	C1-C2-C3-C4 108°; C2-C3-C4-C5 -68°; C3-C4-C5-O6 -33°; C4-C5-O7-H20 178°; C2-C3-C8-C9 58°	0.98
5	C1-C2-C3-C4 114°; C2-C3-C4-C5 -58°; C3-C4-C5-O6 121°; C4-C5-O7-H20 179°; C2-C3-C8-C9 58°	1.32